Calculated positions (Å) and forces (eV/Å, ±0.009), distorted molecules. Atoms in the order of the SMILES, hydrogens last

CN(C)[C@H]1CC[C@@H]([S@@](C)=O)C1

Energy above the relaxed shape: 0.206 eV

28
positions, forces
C 0.736 2.480 -1.844 -0.324 0.371 0.067
N 0.636 1.841 -0.544 0.254 0.088 -0.688
C 0.201 2.795 0.428 0.874 0.922 0.872
C -0.266 0.719 -0.606 0.294 -0.569 -0.165
C 0.141 -0.359 -1.622 -1.027 -0.134 1.250
C -0.730 -1.544 -1.169 0.845 0.200 0.553
C -0.637 -1.490 0.395 -0.586 0.010 -1.245
S 0.612 -2.635 0.967 0.419 -0.063 0.158
C 0.244 -2.473 2.722 1.705 -0.547 0.074
O 0.171 -3.995 0.595 -0.097 -0.248 -0.133
C -0.279 -0.047 0.721 -0.830 0.567 0.821
H -0.243 2.828 -2.211 -0.060 0.027 0.051
H 1.114 1.784 -2.562 0.318 -0.356 -0.427
H 1.396 3.346 -1.816 0.047 -0.099 0.182
H -0.812 3.187 0.240 -0.020 -0.114 0.106
H 0.283 2.350 1.433 -0.319 0.297 -0.342
H 0.911 3.657 0.409 -0.579 -0.536 0.048
H -1.285 1.037 -0.872 -0.168 0.150 0.108
H 1.191 -0.550 -1.510 0.590 -0.290 0.083
H -0.062 -0.094 -2.624 -0.177 0.349 -1.081
H -1.761 -1.442 -1.506 0.028 0.153 0.143
H -0.365 -2.486 -1.540 0.076 -0.475 -0.176
H -1.567 -1.848 0.809 -0.344 -0.018 0.362
H 0.438 -1.446 3.026 -0.034 -0.083 0.200
H -0.762 -2.776 2.862 -0.961 -0.171 0.199
H 0.932 -3.203 3.236 -0.690 0.913 -0.458
H -0.974 0.404 1.472 0.501 -0.413 -0.587
H 0.720 0.009 1.148 0.261 0.069 0.030

COCC[C@H](CC=O)C(=O)OC

Energy above the relaxed shape: 1.156 eV

26
positions, forces
C -2.557 -0.735 1.682 4.142 -3.677 0.362
O -1.974 -0.531 0.400 -0.007 0.242 1.074
C -1.738 0.835 0.254 1.749 1.364 1.311
C -0.854 1.084 -0.957 -1.099 1.891 0.278
C 0.604 0.793 -0.756 -0.350 0.516 1.891
C 1.351 0.933 -2.006 2.511 2.136 -0.748
C 2.899 0.802 -1.824 -2.359 0.113 -0.581
O 3.411 0.645 -0.754 0.680 0.024 0.093
C 0.765 -0.558 -0.144 1.082 -4.280 -3.779
O 0.907 -1.622 -0.821 -0.575 2.991 1.408
O 0.824 -0.571 1.134 0.359 -0.653 2.942
C 0.934 -1.918 1.753 1.127 1.277 0.089
H -1.853 -0.422 2.540 -0.878 -0.387 -1.325
H -2.716 -1.856 1.725 0.177 1.277 0.259
H -3.446 -0.294 1.793 -3.404 2.000 0.255
H -1.276 1.340 1.212 -0.321 -1.239 -1.413
H -2.659 1.345 0.194 -1.311 0.657 -0.545
H -1.195 0.418 -1.707 -0.583 -0.461 -1.065
H -1.012 2.176 -1.307 0.350 -1.714 0.455
H 0.976 1.454 0.030 0.166 0.290 -0.276
H 1.139 0.189 -2.718 -0.673 -1.101 -0.928
H 1.170 1.937 -2.530 0.147 -1.212 0.764
H 3.386 0.816 -2.817 0.666 0.012 0.363
H 0.057 -2.436 1.472 -0.740 -0.715 -0.091
H 1.842 -2.454 1.454 -0.369 0.360 -0.487
H 1.045 -1.761 2.830 -0.489 0.292 -0.303

C/N=C(/Cc1ccc(N)cc1)NC(C)=O

Energy above the relaxed shape: 2.454 eV

30
positions, forces
C 3.091 2.110 0.737 1.001 -0.493 1.984
N 2.444 0.916 1.296 0.115 -0.166 0.377
C 1.187 0.807 1.287 -1.578 2.325 -1.323
C 0.379 -0.386 1.829 5.311 -0.531 -3.541
C -0.052 -1.197 0.670 -5.107 -1.089 -0.621
C -1.504 -1.447 0.480 4.376 0.192 -1.304
C -1.926 -2.171 -0.653 -3.830 2.723 4.374
C -1.102 -2.672 -1.518 4.307 -2.830 -2.845
N -1.555 -3.449 -2.585 -0.167 -1.488 -1.306
C 0.308 -2.515 -1.318 -0.600 -1.477 -1.916
C 0.760 -1.820 -0.249 3.607 1.484 0.753
N 0.410 1.925 0.541 -2.779 -6.430 5.989
C -0.919 2.128 0.654 -1.424 -1.567 3.448
C -1.473 3.173 -0.198 3.191 -2.788 -6.338
O -1.648 1.535 1.519 1.878 1.479 -2.468
H 4.168 2.081 1.049 -1.026 0.066 -0.345
H 2.659 3.040 1.117 -0.055 -0.108 -0.006
H 3.058 2.105 -0.313 -0.062 -0.009 -1.526
H 1.170 -0.982 2.271 -0.049 0.071 0.884
H -0.370 -0.117 2.411 -3.130 1.165 2.695
H -2.132 -0.920 1.122 -1.279 0.431 0.874
H -3.010 -2.258 -0.747 0.252 -0.237 -0.263
H -0.919 -4.169 -2.993 -0.542 1.288 0.819
H -2.472 -3.892 -2.470 0.604 0.591 0.157
H 1.025 -3.026 -2.027 -0.940 0.762 0.880
H 1.894 -1.609 -0.140 -1.825 -0.640 -0.223
H 0.903 2.416 -0.027 3.617 3.827 -4.453
H -0.667 3.645 -0.931 -1.368 -0.821 1.664
H -2.147 2.669 -0.936 0.162 0.471 0.794
H -1.925 3.894 0.268 -2.661 3.795 2.785